Computed positions (Å) and forces (eV/Å, ±0.009), distorted molecules. Atoms in the order of the SMILES, hydrogens last

## C[C@@H](C#N)Cc1ccc(F)cc1

Energy above the relaxed shape: 0.42 eV

atom,x (Å),y (Å),z (Å),Fx (eV/Å),Fy (eV/Å),Fz (eV/Å)
C1,-1.07,-2.53,-1.82,0.76,-1.02,1.57
C2,-0.95,-1.32,-0.90,0.67,0.03,-1.36
C3,-1.64,-1.53,0.33,-2.76,-1.21,4.60
N4,-2.22,-1.76,1.35,2.04,0.85,-3.49
C5,0.52,-0.97,-0.63,-1.13,1.46,0.85
C6,0.60,0.36,0.15,0.32,-0.85,-0.23
C7,0.62,0.39,1.55,-0.04,0.78,0.36
C8,0.71,1.59,2.26,0.08,-0.70,-1.89
C9,0.83,2.77,1.53,-0.41,-0.48,1.06
F10,0.89,3.92,2.21,0.15,0.27,-0.01
C11,0.82,2.78,0.17,-0.25,-1.38,-1.69
C12,0.69,1.54,-0.55,0.44,2.08,3.14
H13,-0.56,-2.37,-2.73,0.38,0.39,-0.93
H14,-0.55,-3.37,-1.32,-0.46,0.33,-0.33
H15,-2.09,-2.83,-2.01,-0.54,-0.03,-0.06
H16,-1.42,-0.48,-1.39,-0.15,0.49,-0.15
H17,0.94,-1.75,-0.03,0.55,-0.54,0.05
H18,1.01,-0.82,-1.58,0.37,-0.28,-0.31
H19,0.55,-0.51,2.11,-0.05,-0.48,0.17
H20,0.69,1.59,3.32,0.02,0.12,1.04
H21,0.90,3.72,-0.34,0.05,0.17,-0.19
H22,0.76,1.56,-1.58,-0.03,0.00,-2.22

Bond to hydrogen, length, relaxed length, force on H away from its neighbour:
C1–H13 1.06 1.08 1.04
C1–H14 1.11 1.09 -0.62
C1–H15 1.08 1.09 0.53
C2–H16 1.08 1.10 0.51
C5–H17 1.07 1.09 0.64
C5–H18 1.08 1.09 0.40
C7–H19 1.06 1.08 0.50
C8–H20 1.06 1.08 1.04
C11–H21 1.07 1.09 0.24
C12–H22 1.03 1.08 2.21

## C=CCCC(=O)/N=C\c1cccs1

Energy above the relaxed shape: 6.38 eV

atom,x (Å),y (Å),z (Å),Fx (eV/Å),Fy (eV/Å),Fz (eV/Å)
C1,-1.88,2.51,-0.61,3.30,2.28,-6.13
C2,-1.85,1.22,-0.62,-2.51,-3.17,-0.22
C3,-1.74,0.43,-1.96,2.13,-1.22,2.22
C4,-0.52,-0.58,-1.82,1.28,4.54,2.35
C5,-0.57,-1.56,-0.74,-4.79,-3.72,0.46
O6,-1.66,-1.87,-0.15,3.89,1.15,-1.22
N7,0.57,-2.48,-0.73,-10.79,-0.14,-7.45
C8,1.38,-2.22,0.04,9.66,1.48,8.34
C9,1.48,-1.10,1.06,12.24,-12.02,-5.47
C10,0.79,-0.23,1.43,-5.76,10.19,6.78
C11,1.46,0.61,2.45,-10.00,-0.27,-4.15
C12,2.62,0.53,2.73,8.20,-6.65,-2.39
S13,3.26,-0.97,1.74,-2.08,1.16,0.30
H14,-1.37,3.09,-1.68,-1.92,-1.45,3.31
H15,-1.94,3.08,0.21,-0.51,2.06,2.75
H16,-2.30,0.74,0.31,0.95,0.00,-1.28
H17,-2.51,-0.29,-2.14,-1.12,0.46,-0.01
H18,-1.59,1.15,-2.76,0.00,-0.34,-0.04
H19,0.43,0.00,-1.52,-1.08,-0.42,-0.85
H20,-0.30,-1.06,-2.70,0.57,-1.40,-2.44
H21,2.20,-2.94,-0.01,0.63,0.51,0.80
H22,-0.21,-0.23,1.24,-2.63,0.73,-0.38
H23,0.92,1.37,2.75,-2.75,3.69,1.90
H24,3.31,1.00,3.25,3.11,2.57,2.84

Bond to hydrogen, length, relaxed length, force on H away from its neighbour:
C1–H14 1.32 1.08 -4.06
C1–H15 1.00 1.08 3.46
C2–H16 1.14 1.08 -1.42
C3–H17 1.07 1.09 0.50
C3–H18 1.09 1.09 -0.20
C4–H19 1.15 1.09 -1.32
C4–H20 1.03 1.10 2.87
C8–H21 1.09 1.09 0.10
C10–H22 1.02 1.07 2.65
C11–H23 0.98 1.08 4.96
C12–H24 0.98 1.08 4.91

## CC(=O)C/C=N/C(=O)CF

Energy above the relaxed shape: 1.29 eV

atom,x (Å),y (Å),z (Å),Fx (eV/Å),Fy (eV/Å),Fz (eV/Å)
C1,-3.19,-0.43,-1.19,-0.05,0.00,-0.01
C2,-2.02,-0.07,-0.31,0.05,-0.10,-0.06
O3,-2.02,0.90,0.42,-0.03,0.05,0.04
C4,-0.81,-0.99,-0.40,-0.19,0.17,0.05
C5,0.29,-0.53,0.50,0.10,0.05,-0.15
N6,1.42,-0.20,0.04,0.41,-0.63,1.05
C7,2.42,0.10,1.12,-3.82,11.09,-16.86
O8,2.64,-0.45,2.00,3.56,-9.38,14.75
C9,3.13,1.42,0.57,-0.18,-1.08,0.84
F10,4.04,1.81,1.51,0.37,0.34,0.15
H11,-2.88,-0.41,-2.23,0.01,0.00,0.01
H12,-3.52,-1.44,-0.96,0.01,0.02,0.00
H13,-4.00,0.28,-1.03,-0.01,0.00,-0.01
H14,-0.46,-1.03,-1.43,0.02,0.01,-0.02
H15,-1.13,-1.99,-0.11,0.01,-0.01,0.00
H16,0.08,-0.49,1.57,-0.06,-0.16,0.06
H17,3.64,1.22,-0.37,-0.07,-0.17,0.07
H18,2.40,2.23,0.42,-0.14,-0.18,0.10

Bond to hydrogen, length, relaxed length, force on H away from its neighbour:
C1–H11 1.09 1.09 -0.01
C1–H12 1.09 1.09 -0.02
C1–H13 1.09 1.09 0.01
C4–H14 1.09 1.09 0.02
C4–H15 1.09 1.09 0.01
C5–H16 1.09 1.09 0.06
C9–H17 1.09 1.09 -0.06
C9–H18 1.10 1.10 -0.05